## Effects of one substituent, computed (gas phase, 298.15 K, ±0.02 eV)

### Bond dissociation enthalpy

{"substituent": "4-cyanophenyl", "molecule": "CC#CCCc1ccc(C#N)cc1", "product": "CC#CC[CH]c1ccc(C#N)cc1 + [H]", "bond_dissociation_enthalpy_ev": 3.836}
{"substituent": "amino", "molecule": "CC#CCCN", "product": "CC#CC[CH]N + [H]", "bond_dissociation_enthalpy_ev": 4.015}
{"substituent": "cyano", "molecule": "CC#CCCC#N", "product": "CC#CC[CH]C#N + [H]", "bond_dissociation_enthalpy_ev": 4.079}
{"substituent": "chloro", "molecule": "CC#CCCCl", "product": "CC#CC[CH]Cl + [H]", "bond_dissociation_enthalpy_ev": 4.275}
{"substituent": "acetoxy", "molecule": "CC#CCCOC(C)=O", "product": "CC#CC[CH]OC(C)=O + [H]", "bond_dissociation_enthalpy_ev": 4.298}
{"substituent": "methylsulfinyl", "molecule": "CC#CCCS(C)=O", "product": "CC#CC[CH]S(C)=O + [H]", "bond_dissociation_enthalpy_ev": 4.315}
{"substituent": "methyl", "molecule": "CC#CCCC", "product": "CC#CC[CH]C + [H]", "bond_dissociation_enthalpy_ev": 4.319}
{"substituent": "aminomethyl", "molecule": "CC#CCCCN", "product": "CC#CC[CH]CN + [H]", "bond_dissociation_enthalpy_ev": 4.326}

{"substituent": "aminomethyl", "molecule": "NCCCCN", "product": "N[CH]CCCN + [H]", "bond_dissociation_enthalpy_ev": 3.948}
{"substituent": "4-aminophenyl", "molecule": "NCCCc1ccc(N)cc1", "product": "N[CH]CCc1ccc(N)cc1 + [H]", "bond_dissociation_enthalpy_ev": 3.977}
{"substituent": "cyclopropyl", "molecule": "NCCCC1CC1", "product": "N[CH]CCC1CC1 + [H]", "bond_dissociation_enthalpy_ev": 3.988}
{"substituent": "phenyl", "molecule": "NCCCc1ccccc1", "product": "N[CH]CCc1ccccc1 + [H]", "bond_dissociation_enthalpy_ev": 3.990}
{"substituent": "ethyl", "molecule": "CCCCCN", "product": "CCCC[CH]N + [H]", "bond_dissociation_enthalpy_ev": 3.990}
{"substituent": "oxiranyl", "molecule": "NCCCC1CO1", "product": "N[CH]CCC1CO1 + [H]", "bond_dissociation_enthalpy_ev": 3.999}
{"substituent": "2-furyl", "molecule": "NCCCc1ccco1", "product": "N[CH]CCc1ccco1 + [H]", "bond_dissociation_enthalpy_ev": 3.999}
{"substituent": "trimethylsilyl", "molecule": "C[Si](C)(C)CCCN", "product": "C[Si](C)(C)CC[CH]N + [H]", "bond_dissociation_enthalpy_ev": 4.010}

### Deprotonation enthalpy

{"substituent": "acetamido", "molecule": "CC(=O)NCC(=O)CS(C)(=O)=O", "product": "CC(=O)NCC(=O)[CH-]S(C)(=O)=O", "deprotonation_enthalpy_ev": 14.390}
{"substituent": "hydroxy", "molecule": "CS(=O)(=O)CC(=O)CO", "product": "CS(=O)(=O)[CH-]C(=O)CO", "deprotonation_enthalpy_ev": 14.400}
{"substituent": "formyl", "molecule": "CS(=O)(=O)CC(=O)CC=O", "product": "CS(=O)(=O)[CH-]C(=O)CC=O", "deprotonation_enthalpy_ev": 14.404}
{"substituent": "hydroxymethyl", "molecule": "CS(=O)(=O)CC(=O)CCO", "product": "CS(=O)(=O)[CH-]C(=O)CCO", "deprotonation_enthalpy_ev": 14.424}
{"substituent": "phenyl", "molecule": "CS(=O)(=O)CC(=O)Cc1ccccc1", "product": "CS(=O)(=O)[CH-]C(=O)Cc1ccccc1", "deprotonation_enthalpy_ev": 14.613}
{"substituent": "methoxy", "molecule": "COCC(=O)CS(C)(=O)=O", "product": "COCC(=O)[CH-]S(C)(=O)=O", "deprotonation_enthalpy_ev": 14.674}
{"substituent": "ethyl", "molecule": "CCCC(=O)CS(C)(=O)=O", "product": "CCCC(=O)[CH-]S(C)(=O)=O", "deprotonation_enthalpy_ev": 14.710}
{"substituent": "isopropyl", "molecule": "CC(C)CC(=O)CS(C)(=O)=O", "product": "CC(C)CC(=O)[CH-]S(C)(=O)=O", "deprotonation_enthalpy_ev": 14.734}